**Computed bond strengths (gas phase, 298.15 K, ±2 kJ/mol)**

FCOCC(F)(F)F:

| bond | radicals formed | bond dissociation enthalpy (kJ/mol) |
| --- | --- | --- |
| C-F | FCOC[C](F)F + fluorine atom, [F] | 532 |
| C-F | fluorine atom, [F] + [CH2]OCC(F)(F)F | 487 |
| C-H | F[CH]OCC(F)(F)F + hydrogen atom, [H] | 418 |
| C-H | FCO[CH]C(F)(F)F + hydrogen atom, [H] | 412 |
| C-C | [CH2]OCF + F[C](F)F | 400 |
| C-O | [CH2]F + [O]CC(F)(F)F | 394 |
| C-O | [O]CF + [CH2]C(F)(F)F | 347 |

CSC(CCC(N)=O)CC(N)=O:

| bond | radicals formed | bond dissociation enthalpy (kJ/mol) |
| --- | --- | --- |
| N-H | CSC(CCC([NH])=O)CC(N)=O + hydrogen atom, [H] | 477 |
| N-H | CSC(CCC(N)=O)CC([NH])=O + hydrogen atom, [H] | 471 |
| C-N | CSC(CC[C]=O)CC(N)=O + amino radical, [NH2] | 423 |
| C-N | CSC(C[C]=O)CCC(N)=O + amino radical, [NH2] | 423 |
| C-H | CSC([CH]CC(N)=O)CC(N)=O + hydrogen atom, [H] | 409 |
| C-H | CSC(C[CH]C(N)=O)CC(N)=O + hydrogen atom, [H] | 396 |
| C-H | [CH2]SC(CCC(N)=O)CC(N)=O + hydrogen atom, [H] | 392 |
| C-H | CSC([CH]C(N)=O)CCC(N)=O + hydrogen atom, [H] | 391 |
| C-C | [CH2]CC(CC(N)=O)SC + N[C]=O | 379 |
| C-H | CS[C](CCC(N)=O)CC(N)=O + hydrogen atom, [H] | 378 |
| C-C | [CH2]C(CC(N)=O)SC + [CH2]C(N)=O | 374 |
| C-C | [CH2]C(CCC(N)=O)SC + N[C]=O | 372 |
| C-C | CS[CH]CC(N)=O + [CH2]CC(N)=O | 357 |
| C-C | CS[CH]CCC(N)=O + [CH2]C(N)=O | 342 |
| C-S | methyl radical, [CH3] + NC(=O)CCC([S])CC(N)=O | 309 |
| C-S | C[S] + NC(=O)C[CH]CCC(N)=O | 298 |

N#CC(N)C[SiH3]:

| bond | radicals formed | bond dissociation enthalpy (kJ/mol) |
| --- | --- | --- |
| C-C | [C]#N + N[CH]C[SiH3] | 463 |
| N-H | N#CC([NH])C[SiH3] + hydrogen atom, [H] | 430 |
| C-H | N#CC(N)[CH][SiH3] + hydrogen atom, [H] | 410 |
| Si-H | N#CC(N)C[SiH2] + hydrogen atom, [H] | 388 |
| C-Si | [CH2]C(N)C#N + [SiH3] | 363 |
| C-H | N#C[C](N)C[SiH3] + hydrogen atom, [H] | 341 |
| C-N | N#C[CH]C[SiH3] + amino radical, [NH2] | 315 |
| C-C | N#C[CH]N + [CH2][SiH3] | 296 |

CC(=O)CCSSCCCl:

| bond | radicals formed | bond dissociation enthalpy (kJ/mol) |
| --- | --- | --- |
| C-H | CC(=O)CCSSC[CH]Cl + hydrogen atom, [H] | 413 |
| C-H | [CH2]C(=O)CCSSCCCl + hydrogen atom, [H] | 405 |
| C-H | CC(=O)CCSS[CH]CCl + hydrogen atom, [H] | 396 |
| C-H | CC(=O)C[CH]SSCCCl + hydrogen atom, [H] | 395 |
| C-H | CC(=O)[CH]CSSCCCl + hydrogen atom, [H] | 382 |
| C-C | methyl radical, [CH3] + O=[C]CCSSCCCl | 362 |
| C-C | acetyl radical, C[C]=O + [CH2]CSSCCCl | 353 |
| C-C | [CH2]SSCCC(C)=O + [CH2]Cl | 352 |
| C-Cl | [CH2]CSSCCC(C)=O + chlorine atom, [Cl] | 351 |
| C-C | [CH2]C(C)=O + [CH2]SSCCCl | 335 |
| S-S | CC(=O)CC[S] + [S]CCCl | 282 |
| C-S | [CH2]CC(C)=O + [S]SCCCl | 257 |
| C-S | CC(=O)CCS[S] + [CH2]CCl | 249 |

NCc1ccnc(C(N)=O)n1:

| bond | radicals formed | bond dissociation enthalpy (kJ/mol) |
| --- | --- | --- |
| N-H | [NH]C(=O)c1nccc(CN)n1 + hydrogen atom, [H] | 484 |
| C-H | NCc1[c]cnc(C(N)=O)n1 + hydrogen atom, [H] | 479 |
| C-H | NCc1c[c]nc(C(N)=O)n1 + hydrogen atom, [H] | 449 |
| C-N | NCc1ccnc([C]=O)n1 + amino radical, [NH2] | 429 |
| N-H | [NH]Cc1ccnc(C(N)=O)n1 + hydrogen atom, [H] | 417 |
| C-C | NCc1ccn[c]n1 + N[C]=O | 403 |
| C-C | [CH2]N + NC(=O)c1n[c]ccn1 | 389 |
| C-N | amino radical, [NH2] + [CH2]c1ccnc(C(N)=O)n1 | 319 |
| C-H | N[CH]c1ccnc(C(N)=O)n1 + hydrogen atom, [H] | 308 |

COC(=O)c1cccc(C(=O)OCBr)c1:

| bond | radicals formed | bond dissociation enthalpy (kJ/mol) |
| --- | --- | --- |
| C-H | COC(=O)c1[c]ccc(C(=O)OCBr)c1 + hydrogen atom, [H] | 482 |
| C-H | COC(=O)c1[c]c(C(=O)OCBr)ccc1 + hydrogen atom, [H] | 481 |
| C-H | COC(=O)c1cc[c]c(C(=O)OCBr)c1 + hydrogen atom, [H] | 477 |
| C-H | COC(=O)c1c[c]cc(C(=O)OCBr)c1 + hydrogen atom, [H] | 475 |
| C-C | COC(=O)c1c[c]ccc1 + O=[C]OCBr | 455 |
| C-C | CO[C]=O + O=C(OCBr)c1c[c]ccc1 | 451 |
| C-O | methoxy radical, C[O] + O=[C]c1cccc(C(=O)OCBr)c1 | 424 |
| C-H | COC(=O)c1cccc(C(=O)O[CH]Br)c1 + hydrogen atom, [H] | 416 |
| C-H | [CH2]OC(=O)c1cccc(C(=O)OCBr)c1 + hydrogen atom, [H] | 416 |
| C-O | COC(=O)c1cccc([C]=O)c1 + [O]CBr | 406 |
| C-O | methyl radical, [CH3] + [O]C(=O)c1cccc(C(=O)OCBr)c1 | 370 |
| C-O | COC(=O)c1cccc(C([O])=O)c1 + [CH2]Br | 364 |
| C-Br | [CH2]OC(=O)c1cccc(C(=O)OC)c1 + bromine atom, [Br] | 283 |